# Bond dissociation enthalpy by substituent (calculated, gas phase, 298.15 K, from a machine-learned potential, ±1.9 kJ/mol)

substituent: molecule | product | bond dissociation enthalpy (kJ/mol)
isopropenyl: C=C(C)PCCO | C=C(C)[PH] + [CH2]CO | 287.3
H: OCCP | [CH2]CO + [PH2] | 297.9
2-hydroxyethyl: OCCPCCO | [CH2]CO + OCC[PH] | 310.0
propargyl: C#CCPCCO | C#CC[PH] + [CH2]CO | 311.6
cyclobutyl: OCCPC1CCC1 | [CH2]CO + [PH]C1CCC1 | 302.4

cyclobutyl: CCC(C)C1CCC1 | CC[CH]C1CCC1 + [CH3] | 368.5
vinyl: C=CC(C)CC | C=C[CH]CC + [CH3] | 314.2
dimethylphosphino: CCC(C)P(C)C | CC[CH]P(C)C + [CH3] | 349.2
aminomethyl: CCC(C)CN | CC[CH]CN + [CH3] | 369.0
4-fluorophenyl: CCC(C)c1ccc(F)cc1 | CC[CH]c1ccc(F)cc1 + [CH3] | 323.8

acetyl: CC(=O)c1ccon1 | CC(=O)c1c[c]on1 + [H] | 499.6
trifluoromethoxy: FC(F)(F)Oc1ccon1 | FC(F)(F)Oc1c[c]on1 + [H] | 499.4
methylsulfinyl: CS(=O)c1ccon1 | CS(=O)c1c[c]on1 + [H] | 498.7
methylsulfonyl: CS(=O)(=O)c1ccon1 | CS(=O)(=O)c1c[c]on1 + [H] | 501.2
fluoro: Fc1ccon1 | Fc1c[c]on1 + [H] | 497.6